Calculated enthalpies of isomers (isolated molecules, 298.15 K, ±0.009 eV)

**C10H13P**

isomer	relative enthalpy (eV)
C#C/C=C/C=C\C=C/P(C)C	0.110
C#C/C=C/C=C\C=C\P(C)C	0.067
C#C/C=C/C=C/C=C\P(C)C	0.033
C#C/C=C/C=C/C=C/P(C)C	0.000

**C16H19N5O2S**

isomer	relative enthalpy (eV)
O=C[C@@H]1CCC[C@@H](CNc2ccc(NC(=O)c3nnsn3)cc2)C1	0.024
O=C[C@@H]1CCC[C@H](CNc2ccc(NC(=O)c3nnsn3)cc2)C1	0.000

**C5H7F3O**

isomer	relative enthalpy (eV)
CC/C(O)=C\C(F)(F)F	0.091
CC/C(O)=C/C(F)(F)F	0.000